# Binding of pairs of molecules, computed (isolated molecules, best geometry found, against the relaxed molecules far apart, ±0.4 kJ/mol)

pair,binding energy (kJ/mol)
c1ccoc1 (furan) with BrBr (bromine),18